# Geometry, calculated (gas phase, Å, at the energy minimum)

19
C5H11BrOS
C -0.6423 -2.0318 2.6330
H 0.8033 3.0914 -2.3244
C 0.0999 1.5625 -0.9745
H 1.0970 -0.3542 -0.8943
H 0.1815 1.6532 -3.1343
H -0.9247 1.9343 -0.9110
C 0.0971 0.0588 -0.7697
Br -0.9703 -0.8174 -2.1620
H -0.5017 -3.0302 3.0382
C -0.4508 -0.3370 0.5843
H 0.6479 1.9885 -0.1288
H -1.5218 -0.1434 0.6582
C 0.7490 2.0054 -2.2757
S -0.1453 -2.0931 0.9080
H -1.6919 -1.7486 2.6985
H 1.7624 1.6121 -2.3555
H 0.0861 0.2121 1.3625
H -0.0061 -1.3215 3.1580
O 1.3307 -2.2410 0.8896
SMILES: CC[C@H](Br)C[S@](C)=O

19
C5H11BrOS
H 0.3718 1.5049 0.3938
C -0.4241 0.0454 -0.9552
H -1.3506 -0.7225 1.5641
Br -2.0617 1.9224 0.3410
C -0.4537 0.7973 0.3599
C -0.4549 -0.0981 1.5835
C 0.9352 -1.2700 -2.8423
H -0.4994 0.7332 -1.7972
H 0.4035 -0.7696 1.4885
H -1.2221 -0.6975 -1.0074
C -0.3545 0.6605 2.8965
H -0.2978 -0.0316 3.7346
H -1.2186 1.3050 3.0446
H 1.8343 -1.7955 -3.1530
O 2.2080 0.2361 -1.0820
H 0.8090 -0.3611 -3.4275
H 0.0692 -1.9239 -2.9330
H 0.5400 1.2830 2.9122
S 1.1663 -0.8182 -1.1212
SMILES: CC[C@H](Br)C[S@@](C)=O

25
C11H12BrN
H 0.3644 1.9375 -0.9549
C 0.5001 -2.2373 -1.9892
N -0.5069 4.5803 3.9424
H -1.5991 -1.1979 -0.4739
C -0.6320 2.6708 2.1936
C 1.8345 -2.9232 -2.2325
C -0.0267 2.8316 0.9459
C -0.1001 1.8079 0.0143
H -1.0274 -0.0657 -1.6942
H 0.2092 -1.6759 -2.8824
H -0.2836 -2.9759 -1.8099
H -1.8909 -0.4452 1.7900
H 2.6234 -2.1887 -2.3968
H 2.1190 -3.5377 -1.3813
Br 0.8888 -2.1711 0.8454
H -1.7766 1.3730 3.4624
H 1.7821 -3.5622 -3.1120
C -0.7688 0.6179 0.3052
C -0.8050 -0.4887 -0.7103
C -0.5628 3.7262 3.1623
C -1.3734 0.4738 1.5523
H 0.4884 3.7524 0.7152
C -1.3092 1.4894 2.4957
H 1.3416 -0.5468 -0.9448
C 0.5111 -1.2444 -0.8425
SMILES: CC[C@H](Br)Cc1ccc(C#N)cc1

21
C8H11BrS
H 2.4613 2.6141 1.5139
H -2.3871 1.4611 -1.5730
C 2.2241 1.6116 1.1934
H -0.0725 -2.1346 1.2614
Br -2.2080 -2.7198 -0.6443
H -0.1407 0.3577 -1.5852
H -1.3318 -0.5569 -2.4921
H -1.8686 1.0619 0.0567
C 3.1335 0.7694 0.6236
H -3.0742 0.0593 -0.7548
H 4.1730 0.9537 0.4132
C -2.1617 0.6348 -0.9016
C -0.2901 -1.1850 0.7727
C 0.8908 -0.2666 0.8442
C 0.9376 1.0156 1.3162
C -0.7003 -1.4610 -0.6717
H 0.0834 -2.0214 -1.1765
H 0.0774 1.5129 1.7400
H -1.1207 -0.7302 1.3115
C -1.0574 -0.2306 -1.4892
S 2.4321 -0.7461 0.2417
SMILES: CC[C@H](Br)Cc1cccs1

19
C5H12BrP
P -1.0919 0.9061 0.3561
C 0.5974 0.1866 0.1634
H -2.0511 -0.6694 -1.2268
H -1.1872 -0.1797 2.5569
H 0.3794 -0.7601 -1.7468
H 2.7596 -1.1874 -1.0560
H -3.1936 -0.2182 0.0339
H -2.3152 1.1876 2.4109
H 0.7100 0.9631 -1.8012
H 2.6847 -0.3159 -2.5876
H -0.5968 1.4925 2.6548
C -1.3142 0.8308 2.1705
Br 0.8819 -1.5286 1.1018
C -2.1566 -0.4920 -0.1577
H 1.2886 0.8635 0.6663
C 0.9855 0.0305 -1.3010
H 3.0745 0.5469 -1.1006
H -1.9184 -1.4055 0.3868
C 2.4636 -0.2507 -1.5236
SMILES: CC[C@H](Br)P(C)C

20
C6H11BrO2
H -1.2872 1.9855 0.5965
O 0.3392 -1.1116 -2.1388
C 0.5375 1.0185 1.2215
C -0.7570 0.5402 -0.8729
H -0.1893 -3.0929 -2.4474
H -0.1574 0.8098 3.2587
H 1.3224 -2.8460 -1.5567
C -0.8405 0.9911 0.5675
H 0.9773 0.0204 1.1805
C -0.3443 -0.9086 -1.0074
C 0.4639 1.4830 2.6687
O -0.5960 -1.7668 -0.2033
H 0.0318 2.4816 2.7356
H -1.5001 0.3128 1.1092
H 1.4525 1.5138 3.1236
Br -2.5027 0.6769 -1.7438
H -0.1020 1.1675 -1.4701
H 1.2530 -2.4779 -3.3042
C 0.7037 -2.4785 -2.3704
H 1.1952 1.6812 0.6534
SMILES: CCC[C@H](Br)C(=O)OC